Conformers (calculated, gas phase, atoms numbered as in the SMILES, hydrogens last, ±0.4 kJ/mol):

**C=C(C)C(=C)CO/C=C\C#N**

| conformer | shape | energy above the lowest (kJ/mol) |
| --- | --- | --- |
| 1 | C1-C2-C4-C5 -179°; C2-C4-C6-O7 -62°; C4-C6-O7-C8 -64°; C6-O7-C8-C9 174° | 0.00 |
| 2 | C1-C2-C4-C5 -180°; C2-C4-C6-O7 -62°; C4-C6-O7-C8 -63°; C6-O7-C8-C9 178° | 0.05 |
| 3 | C1-C2-C4-C5 -173°; C2-C4-C6-O7 175°; C4-C6-O7-C8 -82°; C6-O7-C8-C9 4° | 2.82 |
| 4 | C1-C2-C4-C5 -180°; C2-C4-C6-O7 179°; C4-C6-O7-C8 177°; C6-O7-C8-C9 176° | 3.84 |
| 5 | C1-C2-C4-C5 176°; C2-C4-C6-O7 -60°; C4-C6-O7-C8 -76°; C6-O7-C8-C9 -18° | 4.11 |

**C=C(C)C(=C)CO/C=C/C(=O)OC**

| conformer | shape | energy above the lowest (kJ/mol) |
| --- | --- | --- |
| 1 | C1-C2-C4-C5 -180°; C2-C4-C6-O7 180°; C4-C6-O7-C8 180°; C6-O7-C8-C9 0°; C8-C9-C10-O11 0° | 0.00 |
| 2 | C1-C2-C4-C5 180°; C2-C4-C6-O7 -180°; C4-C6-O7-C8 180°; C6-O7-C8-C9 0°; C8-C9-C10-O11 -180° | 2.54 |
| 3 | C1-C2-C4-C5 180°; C2-C4-C6-O7 70°; C4-C6-O7-C8 -179°; C6-O7-C8-C9 1°; C8-C9-C10-O11 -179° | 3.38 |
| 4 | C1-C2-C4-C5 174°; C2-C4-C6-O7 -57°; C4-C6-O7-C8 -75°; C6-O7-C8-C9 -2°; C8-C9-C10-O11 -2° | 3.44 |
| 5 | C1-C2-C4-C5 -179°; C2-C4-C6-O7 -64°; C4-C6-O7-C8 -67°; C6-O7-C8-C9 177°; C8-C9-C10-O11 -1° | 4.44 |

**C=C(C)C(=C)CO/C=C\C(=O)OC**

| conformer | shape | energy above the lowest (kJ/mol) |
| --- | --- | --- |
| 1 | C1-C2-C4-C5 -178°; C2-C4-C6-O7 -60°; C4-C6-O7-C8 -65°; C6-O7-C8-C9 172°; C8-C9-C10-O11 -1° | 0.00 |
| 2 | C1-C2-C4-C5 180°; C2-C4-C6-O7 180°; C4-C6-O7-C8 178°; C6-O7-C8-C9 -180°; C8-C9-C10-O11 0° | 1.35 |
| 3 | C1-C2-C4-C5 -178°; C2-C4-C6-O7 -61°; C4-C6-O7-C8 -67°; C6-O7-C8-C9 169°; C8-C9-C10-O11 179° | 2.16 |
| 4 | C1-C2-C4-C5 -179°; C2-C4-C6-O7 176°; C4-C6-O7-C8 -83°; C6-O7-C8-C9 171°; C8-C9-C10-O11 175° | 2.64 |
| 5 | C1-C2-C4-C5 179°; C2-C4-C6-O7 -180°; C4-C6-O7-C8 177°; C6-O7-C8-C9 179°; C8-C9-C10-O11 -180° | 4.25 |

**C=C(C)C(=C)CO/C=C/C1CC1**

| conformer | shape | energy above the lowest (kJ/mol) |
| --- | --- | --- |
| 1 | C1-C2-C4-C5 -180°; C2-C4-C6-O7 180°; C4-C6-O7-C8 180°; C6-O7-C8-C9 1°; C8-C9-C10-C11 -102° | 0.00 |
| 2 | C1-C2-C4-C5 180°; C2-C4-C6-O7 69°; C4-C6-O7-C8 -179°; C6-O7-C8-C9 0°; C8-C9-C10-C11 -31° | 1.33 |
| 3 | C1-C2-C4-C5 175°; C2-C4-C6-O7 -56°; C4-C6-O7-C8 -75°; C6-O7-C8-C9 -1°; C8-C9-C10-C11 -32° | 4.91 |
| 4 | C1-C2-C4-C5 -47°; C2-C4-C6-O7 -45°; C4-C6-O7-C8 -74°; C6-O7-C8-C9 -1°; C8-C9-C10-C11 31° | 8.91 |